Calculated deprotonation enthalpy by substituent (gas phase, 298.15 K, machine-learned potential, ±2 kJ/mol)

substituent      molecule                        product                            deprotonation enthalpy (kJ/mol)
acetyl           CC(=O)CNc1cccc(C(N)=O)c1        CC(=O)C[N-]c1cccc(C(N)=O)c1        1471.5
methoxycarbonyl  COC(=O)CNc1cccc(C(N)=O)c1       COC(=O)C[N-]c1cccc(C(N)=O)c1       1486.2
trifluoromethyl  NC(=O)c1cccc(NCC(F)(F)F)c1      NC(=O)c1cccc([N-]CC(F)(F)F)c1      1451.0
fluoro           NC(=O)c1cccc(NCF)c1             NC(=O)c1cccc([N-]CF)c1             1467.5
cyano            N#CCNc1cccc(C(N)=O)c1           N#CC[N-]c1cccc(C(N)=O)c1           1441.9
acetamido        CC(=O)NCNc1cccc(C(N)=O)c1       CC(=O)NC[N-]c1cccc(C(N)=O)c1       1477.0
amino            NCNc1cccc(C(N)=O)c1             NC[N-]c1cccc(C(N)=O)c1             1489.8
H                CNc1cccc(C(N)=O)c1              C[N-]c1cccc(C(N)=O)c1              1500.8
methylthio       CSCNc1cccc(C(N)=O)c1            CSC[N-]c1cccc(C(N)=O)c1            1464.1
hydroxymethyl    NC(=O)c1cccc(NCCO)c1            NC(=O)c1cccc([N-]CCO)c1            1462.2
nitro            NC(=O)c1cccc(NC[N+](=O)[O-])c1  NC(=O)c1cccc([N-]C[N+](=O)[O-])c1  1434.6
carbamoyl        NC(=O)CNc1cccc(C(N)=O)c1        NC(=O)C[N-]c1cccc(C(N)=O)c1        1456.4
vinyl            C=CCNc1cccc(C(N)=O)c1           C=CC[N-]c1cccc(C(N)=O)c1           1489.4
mercapto         NC(=O)c1cccc(NCS)c1             NC(=O)c1cccc([N-]CS)c1             1464.0
hydroxy          NC(=O)c1cccc(NCO)c1             NC(=O)c1cccc([N-]CO)c1             1477.5
methoxy          COCNc1cccc(C(N)=O)c1            COC[N-]c1cccc(C(N)=O)c1            1481.6
aminomethyl      NCCNc1cccc(C(N)=O)c1            NCC[N-]c1cccc(C(N)=O)c1            1489.8
dimethylamino    CN(C)CNc1cccc(C(N)=O)c1         CN(C)C[N-]c1cccc(C(N)=O)c1         1487.5
isopropyl        CC(C)CNc1cccc(C(N)=O)c1         CC(C)C[N-]c1cccc(C(N)=O)c1         1491.1
tert-butyl       CC(C)(C)CNc1cccc(C(N)=O)c1      CC(C)(C)C[N-]c1cccc(C(N)=O)c1      1482.6